Computed reaction thermochemistry (isolated molecules, 298.15 K, from a machine-learned potential, ±2 kJ/mol)

| reaction | type | reaction enthalpy (kJ/mol) |
| --- | --- | --- |
| COC(C)=NCN + 2 water (O) ⇌ COC(C)=NC[N+](=O)[O-] + 3 hydrogen ([H][H]) | reverse of the reduction of the nitro group with hydrogen | 441 |